Calculated tautomeric equilibria (gas phase, 298.15 K, from a machine-learned potential, ±0.016 eV)

{"tautomer_a": "CN=CC(C)=O", "tautomer_b": "C=C(O)C=NC", "delta_h_a_to_b_ev": 0.221, "delta_g_a_to_b_ev": 0.272}
{"tautomer_a": "C[Si](C)(C)CC#CO", "tautomer_b": "C[Si](C)(C)CC=C=O", "delta_h_a_to_b_ev": -1.202, "delta_g_a_to_b_ev": -1.166}
{"tautomer_a": "CC#Cc1cnn[nH]1", "tautomer_b": "CC#Cc1cn[nH]n1", "delta_h_a_to_b_ev": -0.115, "delta_g_a_to_b_ev": -0.113}
{"tautomer_a": "CC#Cc1cnn[nH]1", "tautomer_b": "CC#Cc1c[nH]nn1", "delta_h_a_to_b_ev": 0.039, "delta_g_a_to_b_ev": 0.039}